Bond strengths of C=CC=C(CCl)C(=O)C1CCC1 (computed, isolated molecules, 298.15 K, ±0.02 eV):

bond,radicals formed,bond dissociation enthalpy (eV)
C-C,[CH]=C (vinyl radical) + [CH]=C(CCl)C(=O)C1CCC1,5.036
C-H,[CH]=CC=C(CCl)C(=O)C1CCC1 + [H] (hydrogen atom),4.855
C-H,C=C[C]=C(CCl)C(=O)C1CCC1 + [H] (hydrogen atom),4.375
C-H,C=CC=C(CCl)C(=O)C1[CH]CC1 + [H] (hydrogen atom),4.344
C-H,C=CC=C(CCl)C(=O)C1C[CH]C1 + [H] (hydrogen atom),4.343
C-C,C=CC=[C]C(=O)C1CCC1 + [CH2]Cl,4.291
C-H,C=[C]C=C(CCl)C(=O)C1CCC1 + [H] (hydrogen atom),4.184
C-C,C=CC=[C]CCl + O=[C]C1CCC1,4.101
C-H,C=CC=C(CCl)C(=O)[C]1CCC1 + [H] (hydrogen atom),3.953
C-C,C=CC=C([C]=O)CCl + [CH]1CCC1,3.696
C-H,C=CC=C([CH]Cl)C(=O)C1CCC1 + [H] (hydrogen atom),3.691
C-Cl,[CH2]C(=CC=C)C(=O)C1CCC1 + [Cl] (chlorine atom),2.907